Calculated conformers (isolated molecules, atoms numbered as in the SMILES, hydrogens last, ±0.4 kJ/mol)

NC[C@H]1C[C@@H](Nc2ccc3cccc(N)c3c2)[C@H]2CC[C@H]12:

| conformer | shape | relative energy (kJ/mol) |
| --- | --- | --- |
| 1 | H22-N1-C2-C3 55°; N1-C2-C3-C4 -178°; C4-C5-N6-C7 -167°; C5-N6-C7-C8 164°; C13-C14-N15-H36 142° | 0.0 |
| 2 | H22-N1-C2-C3 102°; N1-C2-C3-C4 -52°; C4-C5-N6-C7 176°; C5-N6-C7-C8 -169°; C13-C14-N15-H36 17° | 0.5 |
| 3 | H22-N1-C2-C3 158°; N1-C2-C3-C4 -61°; C4-C5-N6-C7 167°; C5-N6-C7-C8 25°; C13-C14-N15-H36 16° | 1.1 |
| 4 | H22-N1-C2-C3 55°; N1-C2-C3-C4 -178°; C4-C5-N6-C7 -166°; C5-N6-C7-C8 -20°; C13-C14-N15-H36 -15° | 6.5 |
| 5 | H22-N1-C2-C3 62°; N1-C2-C3-C4 179°; C4-C5-N6-C7 -63°; C5-N6-C7-C8 168°; C13-C14-N15-H36 142° | 6.8 |

NC[C@H]1C[C@H](O)OC[C@H](Cl)[C@@H]2N(CCO)CCC[C@@]12Cl:

| conformer | shape | relative energy (kJ/mol) |
| --- | --- | --- |
| 1 | H21-N1-C2-C3 -176°; N1-C2-C3-C4 57°; C4-C5-O6-H29 171°; C11-N12-C13-C14 -145°; N12-C13-C14-O15 53°; hydrogen bond O15-H···N12 2.22 Å | 0.0 |
| 2 | H21-N1-C2-C3 78°; N1-C2-C3-C4 161°; C4-C5-O6-H29 172°; C11-N12-C13-C14 -76°; N12-C13-C14-O15 -53°; hydrogen bond O15-H···N12 2.20 Å | 15.7 |
| 3 | H21-N1-C2-C3 58°; N1-C2-C3-C4 62°; C4-C5-O6-H29 173°; C11-N12-C13-C14 -76°; N12-C13-C14-O15 177° | 18.1 |
| 4 | H21-N1-C2-C3 93°; N1-C2-C3-C4 -47°; C4-C5-O6-H29 -167°; C11-N12-C13-C14 -96°; N12-C13-C14-O15 -50°; C9 on C11 equatorial; C13 on N12 equatorial; Cl20 on C19 axial; C3 on C19 equatorial; hydrogen bond O15-H···N12 2.26 Å | 21.4 |
| 5 | H21-N1-C2-C3 58°; N1-C2-C3-C4 62°; C4-C5-O6-H29 174°; C11-N12-C13-C14 -170°; N12-C13-C14-O15 -91° | 24.6 |

NC[C@H]1C[C@H](O)OC[C@@H](Cl)[C@H]2N(CCO)CCC[C@@]12Cl:

| conformer | shape | relative energy (kJ/mol) |
| --- | --- | --- |
| 1 | H21-N1-C2-C3 -159°; N1-C2-C3-C4 69°; C4-C5-O6-H29 -14°; C11-N12-C13-C14 -142°; N12-C13-C14-O15 54°; C9 on C11 axial; C13 on N12 equatorial; Cl20 on C19 axial; C3 on C19 equatorial; hydrogen bond O6-H···N1 2.04 Å; hydrogen bond O15-H···N12 2.22 Å | 0.0 |
| 2 | H21-N1-C2-C3 -48°; N1-C2-C3-C4 73°; C4-C5-O6-H29 -169°; C11-N12-C13-C14 -141°; N12-C13-C14-O15 55°; C9 on C11 axial; C13 on N12 equatorial; Cl20 on C19 axial; C3 on C19 equatorial; hydrogen bond O15-H···N12 2.24 Å | 10.2 |
| 3 | H21-N1-C2-C3 83°; N1-C2-C3-C4 69°; C4-C5-O6-H29 -15°; C11-N12-C13-C14 -55°; N12-C13-C14-O15 85°; C9 on C11 axial; C13 on N12 equatorial; Cl20 on C19 axial; C3 on C19 equatorial; hydrogen bond O6-H···N1 2.03 Å | 11.0 |
| 4 | H21-N1-C2-C3 72°; N1-C2-C3-C4 68°; C4-C5-O6-H29 175°; C11-N12-C13-C14 81°; N12-C13-C14-O15 60° | 13.1 |
| 5 | H21-N1-C2-C3 61°; N1-C2-C3-C4 66°; C4-C5-O6-H29 173°; C11-N12-C13-C14 -141°; N12-C13-C14-O15 54°; C9 on C11 axial; C13 on N12 equatorial; Cl20 on C19 axial; C3 on C19 equatorial; hydrogen bond O15-H···N12 2.22 Å | 19.9 |

NC[C@H]1C[C@H](O)OC[C@@H](Cl)[C@@H]2N(CCO)CCC[C@@]12Cl:

| conformer | shape | relative energy (kJ/mol) |
| --- | --- | --- |
| 1 | H21-N1-C2-C3 85°; N1-C2-C3-C4 68°; C4-C5-O6-H29 14°; C11-N12-C13-C14 -156°; N12-C13-C14-O15 55°; hydrogen bond O6-H···N1 2.26 Å; hydrogen bond O15-H···N12 2.27 Å | 0.0 |
| 2 | H21-N1-C2-C3 84°; N1-C2-C3-C4 69°; C4-C5-O6-H29 13°; C11-N12-C13-C14 -72°; N12-C13-C14-O15 74°; hydrogen bond O6-H···N1 2.29 Å | 0.7 |
| 3 | H21-N1-C2-C3 -61°; N1-C2-C3-C4 168°; C4-C5-O6-H29 173°; C11-N12-C13-C14 -83°; N12-C13-C14-O15 -62° | 8.5 |
| 4 | H21-N1-C2-C3 83°; N1-C2-C3-C4 69°; C4-C5-O6-H29 12°; C11-N12-C13-C14 79°; N12-C13-C14-O15 -70°; hydrogen bond O6-H···N1 2.24 Å | 11.8 |
| 5 | H21-N1-C2-C3 80°; N1-C2-C3-C4 70°; C4-C5-O6-H29 -25°; C11-N12-C13-C14 -140°; N12-C13-C14-O15 61°; C9 on C11 equatorial; C13 on N12 axial; Cl20 on C19 axial; C3 on C19 equatorial; hydrogen bond O6-H···N1 1.91 Å | 18.5 |

NC[C@H]1C[C@@H](O)OC[C@H](Cl)[C@@H]2N(CCO)CCC[C@]12Cl:

| conformer | shape | relative energy (kJ/mol) |
| --- | --- | --- |
| 1 | H21-N1-C2-C3 -166°; N1-C2-C3-C4 63°; C4-C5-O6-H29 -168°; C11-N12-C13-C14 -151°; N12-C13-C14-O15 57°; hydrogen bond O15-H···N12 2.29 Å | 0.0 |
| 2 | H21-N1-C2-C3 -81°; N1-C2-C3-C4 53°; C4-C5-O6-H29 -174°; C11-N12-C13-C14 -130°; N12-C13-C14-O15 69°; C9 on C11 axial; C13 on N12 axial; Cl20 on C19 axial; C3 on C19 equatorial | 1.4 |
| 3 | H21-N1-C2-C3 56°; N1-C2-C3-C4 59°; C4-C5-O6-H29 -174°; C11-N12-C13-C14 -52°; N12-C13-C14-O15 -163°; C9 on C11 axial; C13 on N12 axial; Cl20 on C19 axial; C3 on C19 equatorial | 8.4 |
| 4 | H21-N1-C2-C3 164°; N1-C2-C3-C4 -79°; C4-C5-O6-H29 29°; C11-N12-C13-C14 -145°; N12-C13-C14-O15 52°; C9 on C11 axial; C13 on N12 axial; Cl20 on C19 axial; C3 on C19 equatorial; hydrogen bond O15-H···N12 2.21 Å | 13.4 |
| 5 | H21-N1-C2-C3 -67°; N1-C2-C3-C4 -55°; C4-C5-O6-H29 16°; C11-N12-C13-C14 141°; N12-C13-C14-O15 176°; C9 on C11 axial; C13 on N12 equatorial; Cl20 on C19 axial; C3 on C19 equatorial | 13.5 |

NC[C@H]1C[C@H](OC(N)=O)C[C@@H](NCn2ncnn2)S1:

| conformer | shape | relative energy (kJ/mol) |
| --- | --- | --- |
| 1 | H20-N1-C2-C3 60°; N1-C2-C3-C4 170°; C4-C5-O6-C7 81°; C5-O6-C7-N8 180°; O6-C7-N8-H28 15°; C2 on C3 equatorial; O6 on C5 axial; N12 on C11 equatorial | 0.0 |
| 2 | H20-N1-C2-C3 -55°; N1-C2-C3-C4 -59°; C4-C5-O6-C7 80°; C5-O6-C7-N8 -177°; O6-C7-N8-H28 -166°; C2 on C3 equatorial; O6 on C5 axial; N12 on C11 equatorial | 5.3 |
| 3 | H20-N1-C2-C3 -180°; N1-C2-C3-C4 171°; C4-C5-O6-C7 155°; C5-O6-C7-N8 176°; O6-C7-N8-H28 168°; C2 on C3 equatorial; O6 on C5 axial; N12 on C11 equatorial | 9.0 |
| 4 | H20-N1-C2-C3 -56°; N1-C2-C3-C4 -60°; C4-C5-O6-C7 80°; C5-O6-C7-N8 -176°; O6-C7-N8-H28 -166°; C2 on C3 equatorial; O6 on C5 axial; N12 on C11 equatorial | 9.3 |
| 5 | H20-N1-C2-C3 -167°; N1-C2-C3-C4 66°; C4-C5-O6-C7 158°; C5-O6-C7-N8 177°; O6-C7-N8-H28 19°; C2 on C3 equatorial; O6 on C5 axial; N12 on C11 equatorial | 10.5 |